Molecules in contact (computed, gas phase, best geometry found, against the relaxed molecules far apart, ±0.1 kcal/mol)

pair                            energy gained on contact (kcal/mol)  closest contact
CC with O=C=O                   1.2                                  H···O 2.89 Å
CC/C=C/CS with FC(F)F           3.5                                  H···F 2.64 Å
C1=COCC1 with COC=O             4.8                                  H···O 2.68 Å
[SiH3]C(Cl)Cl with Fc1ccccc1    5.2                                  H···C 2.58 Å
C=C[C@@H](S)C=O with Cc1ccccc1  5.2                                  O···H 2.59 Å
OC=O with Cc1ccccc1             6.2                                  H···C 2.46 Å
BCN with c1ccoc1                7.8                                  N···H 2.32 Å
CP(C)/C=C/O with F              8.6                                  P···H 2.21 Å